Torsional energies of C[S@@](=O)[C@@](C)(N)C#N, computed (isolated molecules, the rest relaxed at each angle, atoms numbered as in the SMILES, hydrogens last, ±0.4 kJ/mol):

C1-S2-C4-C5 angle (degrees): torsional energy (kJ/mol)
- 0: 47.6
- 15: 43.1
- 30: 32.1
- 45: 19.7
- 60: 10.7
- 75: 6.6
- 90: 7.0
- 105: 10.9
- 120: 14.4
- 135: 12.2
- 150: 5.3
- 165: 0.1
- 180: 0.0
- 195: 5.5
- 210: 15.7
- 225: 27.5
- 240: 35.8
- 255: 35.9
- 270: 30.2
- 285: 24.9
- 300: 23.4
- 315: 26.3
- 330: 34.1
- 345: 43.3